Conformers, computed (isolated molecules, atoms numbered as in the SMILES, hydrogens last, from a machine-learned potential, ±0.4 kJ/mol):

C[Si](C)(C)CO/C=C\c1ccc([N+](=O)[O-])cc1:

| conformer | shape | ΔE (kJ/mol) |
| --- | --- | --- |
| 1 | C1-Si2-C5-O6 -179°; Si2-C5-O6-C7 -177°; C5-O6-C7-C8 -178°; C7-C8-C9-C10 180°; C11-C12-N13-O14 -180° | 0.0 |
| 2 | C1-Si2-C5-O6 55°; Si2-C5-O6-C7 90°; C5-O6-C7-C8 -167°; C7-C8-C9-C10 178°; C11-C12-N13-O14 179° | 3.2 |
| 3 | C1-Si2-C5-O6 -57°; Si2-C5-O6-C7 -97°; C5-O6-C7-C8 163°; C7-C8-C9-C10 -175°; C11-C12-N13-O14 178° | 3.3 |

CSC/C=C\CC(N)=O:

| conformer | shape | ΔE (kJ/mol) |
| --- | --- | --- |
| 1 | C1-S2-C3-C4 -57°; S2-C3-C4-C5 -81°; C4-C5-C6-C7 116°; C5-C6-C7-N8 -80°; C6-C7-N8-H19 8° | 0.0 |
| 2 | C1-S2-C3-C4 -180°; S2-C3-C4-C5 -87°; C4-C5-C6-C7 116°; C5-C6-C7-N8 -86°; C6-C7-N8-H19 170° | 0.4 |
| 3 | C1-S2-C3-C4 -67°; S2-C3-C4-C5 123°; C4-C5-C6-C7 -83°; C5-C6-C7-N8 -67°; C6-C7-N8-H19 12° | 6.6 |
| 4 | C1-S2-C3-C4 64°; S2-C3-C4-C5 -106°; C4-C5-C6-C7 126°; C5-C6-C7-N8 -149°; C6-C7-N8-H19 -5° | 7.1 |

C#Cc1cccc(OC)c1N(C)[C@]1(C=O)CCCCN1:

| conformer | shape | ΔE (kJ/mol) |
| --- | --- | --- |
| 1 | C6-C7-O8-C9 22°; C7-C10-N11-C12 -96°; C10-N11-C13-C14 -86°; N11-C13-C14-O15 152°; N11 on C13 axial; C14 on C13 equatorial | 0.0 |
| 2 | C6-C7-O8-C9 -15°; C7-C10-N11-C12 72°; C10-N11-C13-C14 90°; N11-C13-C14-O15 -126°; N11 on C13 equatorial; C14 on C13 axial | 2.5 |
| 3 | C6-C7-O8-C9 6°; C7-C10-N11-C12 -56°; C10-N11-C13-C14 -73°; N11-C13-C14-O15 -95°; N11 on C13 equatorial; C14 on C13 axial | 3.1 |
| 4 | C6-C7-O8-C9 2°; C7-C10-N11-C12 -65°; C10-N11-C13-C14 33°; N11-C13-C14-O15 -127°; N11 on C13 equatorial; C14 on C13 axial | 7.1 |

N#Cc1ccc(COC[C@H]2CO2)cc1:

| conformer | shape | ΔE (kJ/mol) |
| --- | --- | --- |
| 1 | C5-C6-C7-O8 -122°; C6-C7-O8-C9 65°; C7-O8-C9-C10 67°; O8-C9-C10-C11 -155° | 0.0 |
| 2 | C5-C6-C7-O8 -25°; C6-C7-O8-C9 169°; C7-O8-C9-C10 67°; O8-C9-C10-C11 -153° | 3.7 |
| 3 | C5-C6-C7-O8 -24°; C6-C7-O8-C9 -73°; C7-O8-C9-C10 171°; O8-C9-C10-C11 -151° | 4.3 |
| 4 | C5-C6-C7-O8 139°; C6-C7-O8-C9 -71°; C7-O8-C9-C10 -90°; O8-C9-C10-C11 -22° | 5.0 |
| 5 | C5-C6-C7-O8 -83°; C6-C7-O8-C9 156°; C7-O8-C9-C10 -92°; O8-C9-C10-C11 -26° | 6.2 |

CC(=O)N[C@H]1CNC[C@H]2CC[C@H](N)[C@H]2C1:

| conformer | shape | ΔE (kJ/mol) |
| --- | --- | --- |
| 1 | C1-C2-N4-C5 -179°; C2-N4-C5-C6 78°; C11-C12-N13-H32 -52° | 0.0 |
| 2 | C1-C2-N4-C5 180°; C2-N4-C5-C6 161°; C11-C12-N13-H32 -64° | 0.4 |
| 3 | C1-C2-N4-C5 178°; C2-N4-C5-C6 156°; C11-C12-N13-H32 66° | 2.9 |
| 4 | C1-C2-N4-C5 -180°; C2-N4-C5-C6 -69°; C11-C12-N13-H32 65° | 5.6 |
| 5 | C1-C2-N4-C5 -171°; C2-N4-C5-C6 88°; C11-C12-N13-H32 64° | 7.7 |

CC(=O)N[C@H]1CNC[C@H]2CC[C@@H](N)[C@H]2C1:

| conformer | shape | ΔE (kJ/mol) |
| --- | --- | --- |
| 1 | C1-C2-N4-C5 180°; C2-N4-C5-C6 75°; C11-C12-N13-H32 -173° | 0.0 |
| 2 | C1-C2-N4-C5 -179°; C2-N4-C5-C6 75°; C11-C12-N13-H32 -63° | 1.5 |
| 3 | C1-C2-N4-C5 176°; C2-N4-C5-C6 158°; C11-C12-N13-H32 60° | 4.7 |
| 4 | C1-C2-N4-C5 -179°; C2-N4-C5-C6 77°; C11-C12-N13-H32 45° | 6.0 |
| 5 | C1-C2-N4-C5 -178°; C2-N4-C5-C6 -70°; C11-C12-N13-H32 61° | 8.3 |